# Computed bond dissociation enthalpies (isolated molecules, 298.15 K, ±0.5 kcal/mol)

## O=CCC=NCC(F)(F)F

bond: radicals formed, bond dissociation enthalpy (kcal/mol)
C-C: [CH]=O + [CH2]C=NCC(F)(F)F, 71.8
C-C: [CH2]C=O + [CH]=NCC(F)(F)F, 83.7
C-N: [N]=CCC=O + [CH2]C(F)(F)F, 76.8
C-C: [CH2]N=CCC=O + F[C](F)F, 87.6
C-F: O=CCC=NC[C](F)F + [F], 127.5
C-H: O=[C]CC=NCC(F)(F)F + [H], 89.8
C-H: O=C[CH]C=NCC(F)(F)F + [H], 85.2
C-H: O=CC[C]=NCC(F)(F)F + [H], 98.0
C-H: O=CCC=N[CH]C(F)(F)F + [H], 90.8

## Cc1ccc(-c2ccc[nH]2)cc1

C-C: [CH3] + [c]1ccc(-c2ccc[nH]2)cc1, 103.5
C-C: Cc1cc[c]cc1 + [c]1ccc[nH]1, 126.6
C-H: [CH2]c1ccc(-c2ccc[nH]2)cc1 + [H], 88.0
C-H: Cc1[c]cc(-c2ccc[nH]2)cc1 + [H], 112.4
C-H: Cc1c[c]c(-c2ccc[nH]2)cc1 + [H], 111.3
C-H: Cc1ccc(-c2[c]cc[nH]2)cc1 + [H], 119.1
C-H: Cc1ccc(-c2c[c]c[nH]2)cc1 + [H], 119.3
C-H: Cc1ccc(-c2cc[c][nH]2)cc1 + [H], 119.7
N-H: Cc1ccc(C2=CC=C[N]2)cc1 + [H], 87.6

## C#CBCc1ccc(F)cc1

C-B: [C]#C + [BH]Cc1ccc(F)cc1, 145.9
C-B: [BH]C#C + [CH2]c1ccc(F)cc1, 87.3
C-C: C#CB[CH2] + Fc1cc[c]cc1, 95.2
C-F: C#CBCc1cc[c]cc1 + [F], 126.6
C-H: [C]#CBCc1ccc(F)cc1 + [H], 131.1
B-H: C#C[B]Cc1ccc(F)cc1 + [H], 101.5
C-H: C#CB[CH]c1ccc(F)cc1 + [H], 79.9
C-H: C#CBCc1[c]cc(F)cc1 + [H], 113.1
C-H: C#CBCc1c[c]c(F)cc1 + [H], 115.1